Conformers, computed (isolated molecules, atoms numbered as in the SMILES, hydrogens last, machine-learned potential, ±0.004 eV):

C[Si](C)(C)N(c1nnsc1Cl)C(F)(F)F

conformer	shape	energy above the lowest (eV)
1	C1-Si2-N5-C6 113°; Si2-N5-C6-N7 -83°; Si2-N5-C12-F13 -15°	0.000
2	C1-Si2-N5-C6 -32°; Si2-N5-C6-N7 -52°; Si2-N5-C12-F13 -80°	0.021

C[Si](C)(C)N1[C@H](CN)[C@@H]2CCC[C@H]21

conformer	shape	energy above the lowest (eV)
1	C1-Si2-N5-C6 -171°; N5-C6-C7-N8 67°; C6-C7-N8-H26 -62°	0.000
2	C1-Si2-N5-C6 -171°; N5-C6-C7-N8 -172°; C6-C7-N8-H26 -62°	0.007
3	C1-Si2-N5-C6 -51°; N5-C6-C7-N8 -173°; C6-C7-N8-H26 178°	0.048
4	C1-Si2-N5-C6 -47°; N5-C6-C7-N8 -53°; C6-C7-N8-H26 -60°	0.084
5	C1-Si2-N5-C6 62°; N5-C6-C7-N8 75°; C6-C7-N8-H26 -174°	0.123

C[Si](C)(C)N1[C@H]2CCC[C@H]2[C@H]1CN

conformer	shape	energy above the lowest (eV)
1	C1-Si2-N5-C6 -56°; C10-C11-C12-N13 -72°; C11-C12-N13-H34 -62°	0.000
2	C1-Si2-N5-C6 75°; C10-C11-C12-N13 173°; C11-C12-N13-H34 -62°	0.034
3	C1-Si2-N5-C6 -55°; C10-C11-C12-N13 70°; C11-C12-N13-H34 -72°	0.076
4	C1-Si2-N5-C6 66°; C10-C11-C12-N13 -65°; C11-C12-N13-H34 -59°	0.143
5	C1-Si2-N5-C6 -55°; C10-C11-C12-N13 67°; C11-C12-N13-H34 164°	0.164